Calculated vibrations of N#CCOCOCC1CC1, C7H11NO2 (gas phase, harmonic):

Vibrational wavenumbers, cm⁻¹: 29, 36, 53, 112, 131, 196, 246, 294, 345, 356, 417, 452, 598, 628, 781, 824, 853, 905, 927, 936, 953, 1008, 1030, 1046, 1056, 1079, 1110, 1137, 1165, 1199, 1204, 1216, 1228, 1292, 1304, 1337, 1382, 1393, 1438, 1459, 1475, 1490, 1519, 1521, 1526, 2293, 3001, 3044, 3049, 3060, 3108, 3136, 3145, 3150, 3180, 3233, 3245
Zero-point energy: 110.5 kcal/mol
Entropy at 298.15 K (vibrations below 60 cm^-1 counted as 60): 429.8 J/(mol K)
Rotational constants (GHz): 3.196, 0.568, 0.539